A distorted molecule, calculated positions (Å), relaxed positions (Å), forces (kJ/mol/Å, ±0.9) and work on the way back, half of force times distance (kJ/mol). Atoms in the order of the SMILES, hydrogens last

CS[C@@H](O)/C=C\NC(C)=O:

C1: at (-0.414, -2.613, 0.271); relaxed (-0.407, -2.598, 0.272); force (84.3, 100.6, -58.3); work (1.0)
S2: at (-2.149, -2.291, 0.184); relaxed (-2.179, -2.290, 0.181); force (-98.0, 1.9, -7.1); work (1.5)
C3: at (-2.185, -0.497, -0.119); relaxed (-2.177, -0.491, -0.097); force (-26.7, 30.4, 110.3); work (1.2)
O4: at (-1.760, 0.224, 1.051); relaxed (-1.735, 0.216, 1.053); force (73.0, 47.4, -124.7); work (0.6)
C5: at (-1.403, -0.093, -1.289); relaxed (-1.370, -0.108, -1.291); force (144.3, 38.0, -72.9); work (2.2)
C6: at (-0.172, 0.465, -1.334); relaxed (-0.168, 0.479, -1.320); force (-36.9, 8.9, 115.1); work (0.8)
N7: at (0.553, 0.870, -0.195); relaxed (0.564, 0.906, -0.221); force (163.8, 20.0, -331.0); work (5.6)
C8: at (1.812, 1.449, -0.361); relaxed (1.809, 1.465, -0.356); force (-157.6, -52.2, 295.7); work (0.6)
C9: at (2.427, 1.911, 0.936); relaxed (2.430, 1.953, 0.928); force (-35.9, 147.3, -48.5); work (3.2)
O10: at (2.357, 1.589, -1.395); relaxed (2.367, 1.570, -1.431); force (107.0, 16.0, -264.0); work (5.1)
H11: at (0.056, -2.004, 1.049); relaxed (0.043, -2.039, 1.088); force (-5.5, -31.9, 2.3); work (0.6)
H12: at (0.065, -2.343, -0.686); relaxed (0.073, -2.338, -0.668); force (-16.9, -24.9, 35.8); work (0.2)
H13: at (-0.300, -3.665, 0.455); relaxed (-0.288, -3.662, 0.459); force (11.6, -35.8, 16.8); work (0.0)
H14: at (-3.237, -0.244, -0.268); relaxed (-3.232, -0.275, -0.287); force (-6.7, -36.5, -18.5); work (0.7)
H15: at (-2.164, -0.184, 1.791); relaxed (-2.168, -0.188, 1.810); force (-59.6, -59.8, 95.6); work (1.1)
H16: at (-1.790, -0.366, -2.248); relaxed (-1.805, -0.388, -2.239); force (-40.7, -13.6, -26.6); work (0.3)
H17: at (0.352, 0.681, -2.260); relaxed (0.331, 0.670, -2.259); force (-19.7, -12.5, 15.3); work (0.3)
H18: at (0.144, 0.863, 0.672); relaxed (0.121, 0.855, 0.680); force (-115.0, -13.4, 204.3); work (2.2)
H19: at (1.879, 1.626, 1.807); relaxed (1.888, 1.626, 1.812); force (-30.4, -23.7, 50.1); work (0.0)
H20: at (2.455, 3.023, 0.886); relaxed (2.452, 3.041, 0.907); force (-6.5, -65.4, 10.1); work (-0.5)
H21: at (3.441, 1.600, 1.003); relaxed (3.456, 1.599, 0.974); force (72.2, -41.0, 0.4); work (0.6)

Sum of the work: 27.4 kJ/mol. Energy above the relaxed shape: 27.0 kJ/mol